Calculated conformers (isolated molecules, atoms numbered as in the SMILES, hydrogens last, ±0.4 kJ/mol)

CO[C@@]1(O[C@@H]2O[C@]2(N)C(N)=O)C[C@H](N(C)CNN)SCN1

| conformer | shape | energy above the lowest (kJ/mol) |
| --- | --- | --- |
| 1 | C1-O2-C3-O4 -65°; O2-C3-O4-C5 -50°; C3-O4-C5-O6 -158°; O6-C7-N8-H26 79°; O6-C7-C9-N10 -5°; O2 on C3 axial; O4 on C3 equatorial; N14 on C13 equatorial | 0.0 |
| 2 | C1-O2-C3-O4 -67°; O2-C3-O4-C5 -49°; C3-O4-C5-O6 -160°; O6-C7-N8-H26 -159°; O6-C7-C9-N10 -5°; O2 on C3 axial; O4 on C3 equatorial; N14 on C13 equatorial | 4.4 |
| 3 | C1-O2-C3-O4 62°; O2-C3-O4-C5 56°; C3-O4-C5-O6 168°; O6-C7-N8-H26 -156°; O6-C7-C9-N10 -11°; O2 on C3 axial; O4 on C3 equatorial; N14 on C13 equatorial | 5.6 |
| 4 | C1-O2-C3-O4 -64°; O2-C3-O4-C5 -67°; C3-O4-C5-O6 -102°; O6-C7-N8-H26 -99°; O6-C7-C9-N10 -63°; O2 on C3 axial; O4 on C3 equatorial; N14 on C13 equatorial; hydrogen bond N10-H···O4 1.96 Å | 13.1 |
| 5 | C1-O2-C3-O4 -64°; O2-C3-O4-C5 -53°; C3-O4-C5-O6 -153°; O6-C7-N8-H26 -69°; O6-C7-C9-N10 173°; O2 on C3 axial; O4 on C3 equatorial; N14 on C13 equatorial | 21.4 |

C=C(C)[C@@H]1CCC=C1CCO

| conformer | shape | energy above the lowest (kJ/mol) |
| --- | --- | --- |
| 1 | C1-C2-C4-C5 97°; C7-C8-C9-C10 106°; C8-C9-C10-O11 -61°; C9-C10-O11-H27 45° | 0.0 |
| 2 | C1-C2-C4-C5 -124°; C7-C8-C9-C10 -88°; C8-C9-C10-O11 63°; C9-C10-O11-H27 -47° | 0.8 |
| 3 | C1-C2-C4-C5 98°; C7-C8-C9-C10 -11°; C8-C9-C10-O11 -66°; C9-C10-O11-H27 54° | 4.1 |
| 4 | C1-C2-C4-C5 -122°; C7-C8-C9-C10 123°; C8-C9-C10-O11 66°; C9-C10-O11-H27 47° | 4.5 |
| 5 | C1-C2-C4-C5 -121°; C7-C8-C9-C10 116°; C8-C9-C10-O11 -61°; C9-C10-O11-H27 -179° | 6.3 |

COC(=O)[C@@H]1CCCCC[C@@H]1N(C)C

| conformer | shape | energy above the lowest (kJ/mol) |
| --- | --- | --- |
| 1 | C1-O2-C3-O4 2°; O2-C3-C5-C6 -169°; C10-C11-N12-C13 52° | 0.0 |
| 2 | C1-O2-C3-O4 0°; O2-C3-C5-C6 -17°; C10-C11-N12-C13 173° | 1.6 |
| 3 | C1-O2-C3-O4 1°; O2-C3-C5-C6 -123°; C10-C11-N12-C13 168° | 3.2 |
| 4 | C1-O2-C3-O4 -5°; O2-C3-C5-C6 63°; C10-C11-N12-C13 55° | 5.5 |
| 5 | C1-O2-C3-O4 3°; O2-C3-C5-C6 -122°; C10-C11-N12-C13 171° | 12.0 |

COC(=O)[C@@H]1CCCCC[C@H]1N(C)C

| conformer | shape | energy above the lowest (kJ/mol) |
| --- | --- | --- |
| 1 | C1-O2-C3-O4 0°; O2-C3-C5-C6 -91°; C10-C11-N12-C13 -78° | 0.0 |
| 2 | C1-O2-C3-O4 -2°; O2-C3-C5-C6 69°; C10-C11-N12-C13 54° | 4.3 |
| 3 | C1-O2-C3-O4 -2°; O2-C3-C5-C6 76°; C10-C11-N12-C13 -75° | 4.4 |
| 4 | C1-O2-C3-O4 3°; O2-C3-C5-C6 -111°; C10-C11-N12-C13 -78° | 6.9 |

NC(=O)C[C@@H]1CCO[C@@H]([N+](=O)[O-])C1

| conformer | shape | energy above the lowest (kJ/mol) |
| --- | --- | --- |
| 1 | H14-N1-C2-O3 -8°; N1-C2-C4-C5 151°; C2-C4-C5-C6 -65°; O8-C9-N10-O11 6°; C4 on C5 equatorial; N10 on C9 axial | 0.0 |
| 2 | H14-N1-C2-O3 171°; N1-C2-C4-C5 -80°; C2-C4-C5-C6 -60°; O8-C9-N10-O11 -174°; C4 on C5 equatorial; N10 on C9 axial | 2.3 |
| 3 | H14-N1-C2-O3 7°; N1-C2-C4-C5 -154°; C2-C4-C5-C6 -173°; O8-C9-N10-O11 15°; C4 on C5 equatorial; N10 on C9 axial | 2.5 |
| 4 | H14-N1-C2-O3 173°; N1-C2-C4-C5 -120°; C2-C4-C5-C6 53°; O8-C9-N10-O11 -171°; C4 on C5 equatorial; N10 on C9 axial | 3.0 |
| 5 | H14-N1-C2-O3 177°; N1-C2-C4-C5 84°; C2-C4-C5-C6 177°; O8-C9-N10-O11 10°; C4 on C5 equatorial; N10 on C9 axial | 3.2 |

NC(=O)C[C@@H]1CCO[C@H]([N+](=O)[O-])C1

| conformer | shape | energy above the lowest (kJ/mol) |
| --- | --- | --- |
| 1 | H14-N1-C2-O3 -176°; N1-C2-C4-C5 152°; C2-C4-C5-C6 -66°; O8-C9-N10-O11 155°; C4 on C5 equatorial; N10 on C9 equatorial | 0.0 |
| 2 | H14-N1-C2-O3 4°; N1-C2-C4-C5 -149°; C2-C4-C5-C6 -172°; O8-C9-N10-O11 146°; C4 on C5 equatorial; N10 on C9 equatorial | 1.2 |
| 3 | H14-N1-C2-O3 5°; N1-C2-C4-C5 -162°; C2-C4-C5-C6 -170°; O8-C9-N10-O11 158° | 5.2 |
| 4 | H14-N1-C2-O3 6°; N1-C2-C4-C5 -97°; C2-C4-C5-C6 -65°; O8-C9-N10-O11 157°; C4 on C5 equatorial; N10 on C9 equatorial | 5.9 |
| 5 | H14-N1-C2-O3 -8°; N1-C2-C4-C5 154°; C2-C4-C5-C6 -62°; O8-C9-N10-O11 -24° | 6.4 |